**Bond lengths and angles (calculated, isolated molecules, atoms numbered as in the SMILES, hydrogens last)**

C[Si](C)(C)c1ccc2nc(N)nnc2c1F:

{"bond": "C1-Si2", "length_angstrom": 1.867}
{"bond": "Si2-C3", "length_angstrom": 1.864}
{"bond": "Si2-C4", "length_angstrom": 1.864}
{"bond": "Si2-C5", "length_angstrom": 1.884}
{"bond": "C5:C6", "length_angstrom": 1.426}
{"bond": "C6:C7", "length_angstrom": 1.371}
{"bond": "C7:C8", "length_angstrom": 1.412}
{"bond": "C8:N9", "length_angstrom": 1.353}
{"bond": "N9:C10", "length_angstrom": 1.314}
{"bond": "C10-N11", "length_angstrom": 1.354}
{"bond": "C10:N12", "length_angstrom": 1.382}
{"bond": "N12:N13", "length_angstrom": 1.288}
{"bond": "N13:C14", "length_angstrom": 1.362}
{"bond": "C14:C15", "length_angstrom": 1.414}
{"bond": "C15-F16", "length_angstrom": 1.339}
{"bond": "C15:C5", "length_angstrom": 1.369}
{"bond": "C14:C8", "length_angstrom": 1.410}
{"bond": "C1-H17", "length_angstrom": 1.091}
{"bond": "C1-H18", "length_angstrom": 1.091}
{"bond": "C1-H19", "length_angstrom": 1.091}
{"bond": "C3-H20", "length_angstrom": 1.091}
{"bond": "C3-H21", "length_angstrom": 1.090}
{"bond": "C3-H22", "length_angstrom": 1.091}
{"bond": "C4-H23", "length_angstrom": 1.091}
{"bond": "C4-H24", "length_angstrom": 1.090}
{"bond": "C4-H25", "length_angstrom": 1.091}
{"bond": "C6-H26", "length_angstrom": 1.082}
{"bond": "C7-H27", "length_angstrom": 1.080}
{"bond": "N11-H28", "length_angstrom": 1.002}
{"bond": "N11-H29", "length_angstrom": 1.003}

{"angle": "C1-Si2-C3", "value_degrees": 110.0}
{"angle": "C1-Si2-C4", "value_degrees": 110.1}
{"angle": "C1-Si2-C5", "value_degrees": 107.6}
{"angle": "C3-Si2-C4", "value_degrees": 110.6}
{"angle": "C3-Si2-C5", "value_degrees": 109.0}
{"angle": "C4-Si2-C5", "value_degrees": 109.5}
{"angle": "Si2-C5-C6", "value_degrees": 122.7}
{"angle": "Si2-C5-C15", "value_degrees": 121.1}
{"angle": "C6-C5-C15", "value_degrees": 116.1}
{"angle": "C5-C6-C7", "value_degrees": 123.3}
{"angle": "C6-C7-C8", "value_degrees": 119.3}
{"angle": "C7-C8-N9", "value_degrees": 121.0}
{"angle": "C7-C8-C14", "value_degrees": 119.3}
{"angle": "N9-C8-C14", "value_degrees": 119.7}

CC(=O)Oc1cccnn1:

{"bond": "C1-C2", "length_angstrom": 1.495}
{"bond": "C2=O3", "length_angstrom": 1.198}
{"bond": "C2-O4", "length_angstrom": 1.368}
{"bond": "O4-C5", "length_angstrom": 1.379}
{"bond": "C5:C6", "length_angstrom": 1.394}
{"bond": "C6:C7", "length_angstrom": 1.373}
{"bond": "C7:C8", "length_angstrom": 1.397}
{"bond": "C8:N9", "length_angstrom": 1.326}
{"bond": "N9:N10", "length_angstrom": 1.337}
{"bond": "N10:C5", "length_angstrom": 1.314}
{"bond": "C1-H11", "length_angstrom": 1.088}
{"bond": "C1-H12", "length_angstrom": 1.087}
{"bond": "C1-H13", "length_angstrom": 1.083}
{"bond": "C6-H14", "length_angstrom": 1.078}
{"bond": "C7-H15", "length_angstrom": 1.080}
{"bond": "C8-H16", "length_angstrom": 1.080}

{"angle": "C1-C2-O3", "value_degrees": 126.8}
{"angle": "C1-C2-O4", "value_degrees": 109.8}
{"angle": "O3-C2-O4", "value_degrees": 123.4}
{"angle": "C2-O4-C5", "value_degrees": 117.4}
{"angle": "O4-C5-C6", "value_degrees": 121.1}
{"angle": "O4-C5-N10", "value_degrees": 113.7}
{"angle": "C6-C5-N10", "value_degrees": 125.1}
{"angle": "C5-C6-C7", "value_degrees": 115.7}
{"angle": "C6-C7-C8", "value_degrees": 117.4}
{"angle": "C7-C8-N9", "value_degrees": 123.6}
{"angle": "C8-N9-N10", "value_degrees": 119.1}
{"angle": "N9-N10-C5", "value_degrees": 119.0}

CC(C)c1csc(CO)n1:

{"bond": "C1-C2", "length_angstrom": 1.528}
{"bond": "C2-C3", "length_angstrom": 1.521}
{"bond": "C2-C4", "length_angstrom": 1.500}
{"bond": "C4:C5", "length_angstrom": 1.362}
{"bond": "C5:S6", "length_angstrom": 1.718}
{"bond": "S6:C7", "length_angstrom": 1.722}
{"bond": "C7-C8", "length_angstrom": 1.502}
{"bond": "C8-O9", "length_angstrom": 1.404}
{"bond": "C7:N10", "length_angstrom": 1.298}
{"bond": "N10:C4", "length_angstrom": 1.383}
{"bond": "C1-H11", "length_angstrom": 1.091}
{"bond": "C1-H12", "length_angstrom": 1.088}
{"bond": "C1-H13", "length_angstrom": 1.090}
{"bond": "C2-H14", "length_angstrom": 1.094}
{"bond": "C3-H15", "length_angstrom": 1.089}
{"bond": "C3-H16", "length_angstrom": 1.090}
{"bond": "C3-H17", "length_angstrom": 1.091}
{"bond": "C5-H18", "length_angstrom": 1.076}
{"bond": "C8-H19", "length_angstrom": 1.092}
{"bond": "C8-H20", "length_angstrom": 1.094}
{"bond": "O9-H21", "length_angstrom": 0.965}

{"angle": "C1-C2-C3", "value_degrees": 111.0}
{"angle": "C1-C2-C4", "value_degrees": 110.1}
{"angle": "C3-C2-C4", "value_degrees": 112.3}
{"angle": "C2-C4-C5", "value_degrees": 127.4}
{"angle": "C2-C4-N10", "value_degrees": 118.5}
{"angle": "C5-C4-N10", "value_degrees": 114.1}
{"angle": "C4-C5-S6", "value_degrees": 110.5}
{"angle": "C5-S6-C7", "value_degrees": 89.2}
{"angle": "S6-C7-C8", "value_degrees": 123.8}
{"angle": "S6-C7-N10", "value_degrees": 114.7}
{"angle": "C8-C7-N10", "value_degrees": 121.5}
{"angle": "C7-C8-O9", "value_degrees": 110.8}
{"angle": "C7-N10-C4", "value_degrees": 111.5}

CN(C)c1ccc(Cl)c(CNC(=O)n2cncn2)c1:

{"bond": "C1-N2", "length_angstrom": 1.450}
{"bond": "N2-C3", "length_angstrom": 1.448}
{"bond": "N2-C4", "length_angstrom": 1.386}
{"bond": "C4:C5", "length_angstrom": 1.405}
{"bond": "C5:C6", "length_angstrom": 1.387}
{"bond": "C6:C7", "length_angstrom": 1.385}
{"bond": "C7-Cl8", "length_angstrom": 1.739}
{"bond": "C7:C9", "length_angstrom": 1.392}
{"bond": "C9-C10", "length_angstrom": 1.505}
{"bond": "C10-N11", "length_angstrom": 1.453}
{"bond": "N11-C12", "length_angstrom": 1.339}
{"bond": "C12=O13", "length_angstrom": 1.211}
{"bond": "C12-N14", "length_angstrom": 1.426}
{"bond": "N14:C15", "length_angstrom": 1.351}
{"bond": "C15:N16", "length_angstrom": 1.313}
{"bond": "N16:C17", "length_angstrom": 1.365}
{"bond": "C17:N18", "length_angstrom": 1.316}
{"bond": "C9:C19", "length_angstrom": 1.390}
{"bond": "C19:C4", "length_angstrom": 1.405}
{"bond": "N18:N14", "length_angstrom": 1.358}
{"bond": "C1-H20", "length_angstrom": 1.088}
{"bond": "C1-H21", "length_angstrom": 1.086}
{"bond": "C1-H22", "length_angstrom": 1.096}
{"bond": "C3-H23", "length_angstrom": 1.097}
{"bond": "C3-H24", "length_angstrom": 1.086}
{"bond": "C3-H25", "length_angstrom": 1.088}
{"bond": "C5-H26", "length_angstrom": 1.078}
{"bond": "C6-H27", "length_angstrom": 1.080}
{"bond": "C10-H28", "length_angstrom": 1.087}
{"bond": "C10-H29", "length_angstrom": 1.087}
{"bond": "N11-H30", "length_angstrom": 1.008}
{"bond": "C15-H31", "length_angstrom": 1.075}
{"bond": "C17-H32", "length_angstrom": 1.076}
{"bond": "C19-H33", "length_angstrom": 1.079}

{"angle": "C1-N2-C3", "value_degrees": 115.7}
{"angle": "C1-N2-C4", "value_degrees": 117.4}
{"angle": "C3-N2-C4", "value_degrees": 117.6}
{"angle": "N2-C4-C5", "value_degrees": 121.5}
{"angle": "N2-C4-C19", "value_degrees": 121.0}
{"angle": "C5-C4-C19", "value_degrees": 117.5}
{"angle": "C4-C5-C6", "value_degrees": 120.9}
{"angle": "C5-C6-C7", "value_degrees": 120.2}
{"angle": "C6-C7-Cl8", "value_degrees": 119.3}
{"angle": "C6-C7-C9", "value_degrees": 120.5}
{"angle": "Cl8-C7-C9", "value_degrees": 120.2}
{"angle": "C7-C9-C10", "value_degrees": 121.5}
{"angle": "C7-C9-C19", "value_degrees": 118.9}
{"angle": "C10-C9-C19", "value_degrees": 119.6}